# Electron affinities of radicals, calculated (isolated molecules, 298.15 K, ±0.02 eV)

| radical | anion | electron affinity (eV) |
| --- | --- | --- |
| [NH]CC=COCCN | [NH-]CC=COCCN | 0.929 |
| [NH]CCOC=CCN | [NH-]CCOC=CCN | 0.998 |
| N#Cc1ccc(COC=CC[NH])cc1 | N#Cc1ccc(COC=CC[NH-])cc1 | 1.196 |
| [NH]C=COCCCl | [NH-]C=COCCCl | 1.328 |
| O=C(O)[CH]C=COCc1ccc(C(F)(F)F)cc1 | O=C(O)[CH-]C=COCc1ccc(C(F)(F)F)cc1 | 1.920 |
| NC(=O)[CH]OC=CO | NC(=O)[CH-]OC=CO | 1.945 |
| [NH]c1ccc(C=COCBr)cc1 | [NH-]c1ccc(C=COCBr)cc1 | 1.969 |
| O=C(O)[CH]C=COCC(F)(F)F | O=C(O)[CH-]C=COCC(F)(F)F | 1.972 |
| [NH]c1ccc(COC=CC2CO2)cc1 | [NH-]c1ccc(COC=CC2CO2)cc1 | 1.986 |
| [NH]c1ccc(COC=C[N+](=O)[O-])cc1 | [NH-]c1ccc(COC=C[N+](=O)[O-])cc1 | 2.295 |
| O=C(O)[CH]OC=CC(=O)O | O=C(O)C=CO[CH-]C(=O)O | 2.351 |
| NC(=O)COC=C[O] | NC(=O)COC=C[O-] | 2.381 |
| [NH]C(=O)COC=CO | [NH-]C(=O)COC=CO | 3.627 |
| [O]C(=O)CC=COCC(F)(F)F | O=C([O-])CC=COCC(F)(F)F | 3.705 |
| [O]C(=O)CC=COCc1ccc(C(F)(F)F)cc1 | O=C([O-])CC=COCc1ccc(C(F)(F)F)cc1 | 3.728 |
| [O]C(=O)COC=CC(=O)O | O=C(O)C=COCC(=O)[O-] | 4.166 |